# Effects of one substituent (computed, isolated molecules, 298.15 K, ±3 kJ/mol)

## Bond dissociation enthalpy

| substituent | molecule | product | bond dissociation enthalpy (kJ/mol) |
| --- | --- | --- | --- |
| dimethylamino | CN(C)c1ccc2cccc(CO)c2c1 | CN(C)c1ccc2[c]ccc(CO)c2c1 + [H] | 473 |
| methyl | Cc1ccc2cccc(CO)c2c1 | Cc1ccc2[c]ccc(CO)c2c1 + [H] | 473 |
| ethyl | CCc1ccc2cccc(CO)c2c1 | CCc1ccc2[c]ccc(CO)c2c1 + [H] | 473 |
| phenyl | OCc1cccc2ccc(-c3ccccc3)cc12 | OCc1cc[c]c2ccc(-c3ccccc3)cc12 + [H] | 473 |
| methoxycarbonyl | COC(=O)c1ccc2cccc(CO)c2c1 | COC(=O)c1ccc2[c]ccc(CO)c2c1 + [H] | 474 |
| carbamoyl | NC(=O)c1ccc2cccc(CO)c2c1 | NC(=O)c1ccc2[c]ccc(CO)c2c1 + [H] | 474 |
| methylsulfonyl | CS(=O)(=O)c1ccc2cccc(CO)c2c1 | CS(=O)(=O)c1ccc2[c]ccc(CO)c2c1 + [H] | 475 |
| hydroxymethyl | OCc1ccc2cccc(CO)c2c1 | OCc1ccc2[c]ccc(CO)c2c1 + [H] | 478 |

## Deprotonation enthalpy

| substituent | molecule | product | deprotonation enthalpy (kJ/mol) |
| --- | --- | --- | --- |
| nitro | CC(C)(C)C(NC(=O)c1ccccc1)[N+](=O)[O-] | CC(C)(C)[C-](NC(=O)c1ccccc1)[N+](=O)[O-] | 1455 |
| formyl | CC(C)(C)C(C=O)NC(=O)c1ccccc1 | CC(C)(C)[C-](C=O)NC(=O)c1ccccc1 | 1465 |
| carboxy | CC(C)(C)C(NC(=O)c1ccccc1)C(=O)O | CC(C)(C)[C-](NC(=O)c1ccccc1)C(=O)O | 1506 |
| acetyl | CC(=O)C(NC(=O)c1ccccc1)C(C)(C)C | CC(=O)[C-](NC(=O)c1ccccc1)C(C)(C)C | 1506 |
| cyano | CC(C)(C)C(C#N)NC(=O)c1ccccc1 | CC(C)(C)[C-](C#N)NC(=O)c1ccccc1 | 1508 |
| methoxycarbonyl | COC(=O)C(NC(=O)c1ccccc1)C(C)(C)C | COC(=O)[C-](NC(=O)c1ccccc1)C(C)(C)C | 1508 |
| methylsulfonyl | CC(C)(C)C(NC(=O)c1ccccc1)S(C)(=O)=O | CC(C)(C)[C-](NC(=O)c1ccccc1)S(C)(=O)=O | 1515 |
| carbamoyl | CC(C)(C)C(NC(=O)c1ccccc1)C(N)=O | CC(C)(C)[C-](NC(=O)c1ccccc1)C(N)=O | 1517 |

## Proton affinity

| substituent | molecule | product | proton affinity (kJ/mol) |
| --- | --- | --- | --- |
| trifluoromethyl | NC(=O)c1cccc(C(=O)OCC(F)(F)F)c1 | NC(=O)c1cccc(C(=[OH+])OCC(F)(F)F)c1 | 814 |
| H | COC(=O)c1cccc(C(N)=O)c1 | COC(=[OH+])c1cccc(C(N)=O)c1 | 845 |
| vinyl | C=CCOC(=O)c1cccc(C(N)=O)c1 | C=CCOC(=[OH+])c1cccc(C(N)=O)c1 | 854 |
| ethyl | CCCOC(=O)c1cccc(C(N)=O)c1 | CCCOC(=[OH+])c1cccc(C(N)=O)c1 | 857 |
| isopropyl | CC(C)COC(=O)c1cccc(C(N)=O)c1 | CC(C)COC(=[OH+])c1cccc(C(N)=O)c1 | 859 |
| tert-butyl | CC(C)(C)COC(=O)c1cccc(C(N)=O)c1 | CC(C)(C)COC(=[OH+])c1cccc(C(N)=O)c1 | 861 |
| amino | NCOC(=O)c1cccc(C(N)=O)c1 | NCOC(=[OH+])c1cccc(C(N)=O)c1 | 871 |
| hydroxymethyl | NC(=O)c1cccc(C(=O)OCCO)c1 | NC(=O)c1cccc(C(=[OH+])OCCO)c1 | 885 |